## Geometry (calculated, gas phase, Å, at the energy minimum)

30
C13H15NO
H -0.3021 -2.8467 0.0183
C -0.9743 2.3434 0.7836
O -1.5547 -0.3885 -4.1814
H -0.7804 -1.5628 2.1643
H 0.6893 2.2311 -0.4726
N -1.5737 -1.6820 -2.2081
C 2.5521 0.2855 1.5685
H -2.1453 1.4118 -1.3749
C 0.1539 -1.0423 1.9934
H -1.7069 -0.7843 -0.2643
C -0.9680 -1.0882 -1.0095
C 1.9092 0.3988 2.7955
C 0.1296 -1.9186 -0.3632
C -0.3781 2.0624 -0.3734
H -2.2057 -2.4556 -2.3324
H 0.8607 -2.1874 -1.1276
H -2.0354 2.1781 0.9216
C 1.9913 -0.4870 0.5560
H 0.2066 -0.1954 3.9617
H 2.3433 0.9979 3.5833
H -0.4188 2.7419 1.6200
H 2.4974 -0.5732 -0.3973
H 0.5470 0.1262 -2.0763
C -0.5307 0.0989 -1.9090
C 0.7085 -0.2714 3.0073
H 3.4898 0.7960 1.3989
C -1.2809 -0.6301 -3.0354
C -1.0711 1.4775 -1.5639
H -0.9374 2.1194 -2.4375
C 0.7848 -1.1552 0.7543
SMILES: C=CC[C@@H]1C(=O)N[C@H]1Cc1ccccc1

17
C8H7NS
H -1.4792 0.5546 -3.0944
H 0.3588 0.5483 2.8968
C 2.6854 -0.1073 1.7642
H -3.1206 -0.1017 -3.2013
H -1.8381 0.6887 1.7320
C 3.7377 -0.1714 2.3504
C -2.1759 -0.1624 -2.6671
N 1.3697 -0.2912 -0.1991
C 0.2739 0.3367 1.8414
S -2.5642 0.2433 -0.9608
C 0.1898 -0.2143 -0.8154
H 4.6710 -0.2345 2.8518
H 0.2066 -0.4435 -1.8710
H -1.7835 -1.1726 -2.7541
C -1.0017 0.1332 -0.1755
C 1.4120 -0.0202 1.1101
C -0.9418 0.4141 1.1921
SMILES: C#Cc1ccc(SC)cn1

32
C14H16O2
H 1.2084 3.0966 0.1197
C 1.4381 1.0220 -0.5363
H -2.0640 -2.8940 2.2485
H -0.2485 -1.5875 -4.1313
H -0.0744 -0.5377 -0.5719
C -1.6883 0.4247 1.6606
H 2.0200 0.3844 0.1268
H -0.9530 -1.8335 -2.4696
H 1.1209 0.3141 -3.2619
C 0.7049 -0.3743 -2.5381
H 0.3577 -2.6740 2.7147
C 0.3260 0.2361 -1.2327
C -0.1086 -1.5183 -3.0643
C 0.3732 1.8727 1.6689
O -1.4126 3.1318 -0.5399
O -0.7347 1.2008 -1.4402
H -0.2508 2.6923 2.0273
C -0.5961 2.2570 -0.6125
C -0.2172 -1.8102 2.4113
H 2.0583 -2.0054 -3.2070
C 0.4050 -0.5723 2.2852
C -0.3180 0.5559 1.8972
C -1.5778 -1.9337 2.1525
H 1.3405 -2.2592 -1.5532
H 1.4639 -0.4799 2.4928
C -2.3127 -0.8112 1.7832
H -2.2647 1.2930 1.3675
C 1.2664 -1.7701 -2.5138
C 0.6929 2.1400 0.1861
H 1.3093 1.8983 2.2283
H 2.1086 1.4384 -1.2886
H -3.3727 -0.8971 1.5909
SMILES: O=C1O[C@@H](C2CC2)C[C@@H]1Cc1ccccc1

32
C14H16O2
C -1.0785 -0.1804 -1.4545
H 1.3765 -4.1106 1.9913
H -0.5796 0.0372 0.6314
C -0.6263 -3.1754 2.2330
H 2.4386 4.0159 1.3397
C -1.0686 1.3236 -1.7402
H -0.4614 -2.9603 3.2768
H -1.5579 2.7032 0.5414
C -0.4933 -2.0004 -0.0409
C 0.1825 -2.4080 1.2231
C 0.3908 3.4271 1.0708
H 3.2080 2.8916 -0.7271
H 0.1833 -4.5540 0.6901
H -1.2061 -2.7758 -0.3396
H 0.8959 -1.6894 1.6038
H 1.6011 1.6667 -2.1465
O 0.8371 -0.6241 -2.9062
H 0.0441 3.9225 1.9668
H -2.1775 -0.6827 0.3869
C 2.1661 2.8477 -0.4426
C -0.5109 2.7390 0.2661
C 1.7346 3.4808 0.7182
O 0.4889 -1.8973 -1.1010
C -1.1633 -0.6309 -0.0035
C -0.0884 2.0950 -0.8973
C 0.4694 -3.8590 1.4653
H -0.8347 1.4549 -2.7972
C 1.2622 2.1594 -1.2453
H -1.6471 -3.4174 1.9748
H -1.8946 -0.6326 -2.0278
H -2.0733 1.7144 -1.5739
C 0.1826 -0.8807 -1.9358
SMILES: O=C1O[C@@H](C2CC2)C[C@H]1Cc1ccccc1